Tautomeric equilibria (calculated, isolated molecules, 298.15 K, ±1.7 kJ/mol):

tautomer A	tautomer B	ΔH (A to B) (kJ/mol)	ΔG (A to B) (kJ/mol)
O=NCc1cccnc1	ON=Cc1cccnc1	-77	-75
O=NC=C1C=CC=NN1	ON=Cc1cccnn1	-54	-57
ON=C=C1C=CC=NN1	ON=Cc1cccnn1	-159	-156
O=NCc1cccnn1	ON=Cc1cccnn1	-77	-75